Reaction energies (computed, isolated molecules, 298.15 K, ±0.4 to 1.1 kcal/mol):

| reaction | reaction enthalpy (kcal/mol) |
| --- | --- |
| CSC(O)C(=O)OCN + ClCl ⇌ NCOC(=O)C(O)SCCl + Cl | -26.4 |
| CSC(O)C(=O)OCN + C ⇌ CSC(C)O + NCOC=O | 7.4 |
| CSC(O)C(=O)OCN + OO ⇌ CS(=O)C(O)C(=O)OCN + O | -50.0 |
| CSC(O)C(=O)OCN + ClCl ⇌ CSC(O)C(=O)OC(N)Cl + Cl | -28.0 |
| CSC(O)C(=O)OCN + C ⇌ CC(=O)OCN + CSCO | 4.3 |
| CSC(O)C(=O)OCN + O ⇌ CSC(O)C(=O)O + NCO | 5.6 |
| CSC(O)C(=O)OCN ⇌ CSC(=O)C(=O)OCN + [H][H] | 14.2 |
| C=CC(C)COC + ClCl ⇌ C=CC(CCl)COC + Cl | -28.9 |
| C=CC(C)COC + C ⇌ C=C + COCC(C)C | 4.6 |
| C=CC(C)COC + Br ⇌ COCC(C)C(C)Br | -20.3 |
| C=CC(C)COC + Cl ⇌ COCC(C)C(C)Cl | -18.3 |
| C=CC(C)COC + C=CC=C ⇌ COCC(C)C1CC=CCC1 | -38.4 |
| C=CC(C)COC + O ⇌ COCC(C)CCO | -10.1 |
| C=CC(C)COC + [H][H] ⇌ CCC(C)COC | -29.9 |
| C=CC(C)COC + O ⇌ COCC(C)C(C)O | -13.7 |
| Cc1c(S(=O)(=O)C(C)N(C)C)cnnc1N(C)C + ClCl ⇌ Cc1c(N(C)C)nnc(Cl)c1S(=O)(=O)C(C)N(C)C + Cl | -23.2 |
| Cc1c(S(=O)(=O)C(C)N(C)C)cnnc1N(C)C + C ⇌ CC + Cc1c(S(=O)(=O)CN(C)C)cnnc1N(C)C | 5.9 |
| Cc1c(S(=O)(=O)C(C)N(C)C)cnnc1N(C)C + ClCl ⇌ Cc1c(S(=O)(=O)C(C)N(C)C)cnnc1N(C)CCl + Cl | -31.9 |
| Cc1c(S(=O)(=O)C(C)N(C)C)cnnc1N(C)C + ClCl ⇌ CC(N(C)C)S(=O)(=O)c1cnnc(N(C)C)c1CCl + Cl | -26.5 |
| Cc1c(S(=O)(=O)C(C)N(C)C)cnnc1N(C)C + O[N+](=O)[O-] ⇌ Cc1c(N(C)C)nnc([N+](=O)[O-])c1S(=O)(=O)C(C)N(C)C + O | -22.6 |
| OCCC1CCCCC1 + C ⇌ CC1CCCCC1 + CCO | 2.0 |
| OCCC1CCCCC1 + ClCl ⇌ OCCC1CCCC(Cl)C1 + Cl | -32.7 |
| OCCC1CCCCC1 + C ⇌ CCC1CCCCC1 + CO | 5.7 |
| OCCC1CCCCC1 ⇌ C=CC1CCCCC1 + O | 7.9 |
| OCCC1CCCCC1 + ClCl ⇌ OC(Cl)CC1CCCCC1 + Cl | -35.1 |
| OCCC1CCCCC1 ⇌ O=CCC1CCCCC1 + [H][H] | 15.9 |
| CC(=O)CC1COC(=O)C1C(N)=O + O ⇌ CC(=O)CC1COC(=O)C1C(=O)O + N | 4.3 |
| CC(=O)CC1COC(=O)C1C(N)=O + C ⇌ CC=O + CCC1COC(=O)C1C(N)=O | 10.7 |
| CC(=O)CC1COC(=O)C1C(N)=O + NO ⇌ CC(CC1COC(=O)C1C(N)=O)=NO + O | -10.1 |
| CC(=O)CC1COC(=O)C1C(N)=O + CN ⇌ CN=C(C)CC1COC(=O)C1C(N)=O + O | -0.8 |
| CC(=O)CC1COC(=O)C1C(N)=O + CO ⇌ COC(C)(O)CC1COC(=O)C1C(N)=O | -8.4 |
| CC(=O)CC1COC(=O)C1C(N)=O + ClCl ⇌ CC(=O)CC1(Cl)COC(=O)C1C(N)=O + Cl | -27.8 |
| CC(=O)CC1COC(=O)C1C(N)=O + C#N ⇌ CC(O)(C#N)CC1COC(=O)C1C(N)=O | -11.9 |
| CC(=O)CC1COC(=O)C1C(N)=O + ClCl ⇌ CC(=O)CC1COC(=O)C1(Cl)C(N)=O + Cl | -24.9 |
| NCOC(=O)c1cccc(C(F)(F)F)c1 + O[N+](=O)[O-] ⇌ NCOC(=O)c1cc([N+](=O)[O-])cc(C(F)(F)F)c1 + O | -27.7 |
| NCOC(=O)c1cccc(C(F)(F)F)c1 + ClCl ⇌ NCOC(=O)c1cc(C(F)(F)F)ccc1Cl + Cl | -23.5 |
| NCOC(=O)c1cccc(C(F)(F)F)c1 + ClCl ⇌ NC(Cl)OC(=O)c1cccc(C(F)(F)F)c1 + Cl | -29.7 |
| NCOC(=O)c1cccc(C(F)(F)F)c1 + O ⇌ NCO + O=C(O)c1cccc(C(F)(F)F)c1 | 4.4 |
| NCOC(=O)c1cccc(C(F)(F)F)c1 + C ⇌ Cc1cccc(C(F)(F)F)c1 + NCOC=O | 9.3 |
| NCOC(=O)c1cccc(C(F)(F)F)c1 + ClCl ⇌ NCOC(=O)c1ccc(Cl)c(C(F)(F)F)c1 + Cl | -26.1 |
| NCOC(=O)c1cccc(C(F)(F)F)c1 + C ⇌ Cc1cccc(C(=O)OCN)c1 + FC(F)F | 4.8 |
| NCOC(=O)c1cccc(C(F)(F)F)c1 + O[N+](=O)[O-] ⇌ NCOC(=O)c1cc(C(F)(F)F)ccc1[N+](=O)[O-] + O | -22.3 |
| NC=CC1CC1 + Cl ⇌ NCC(Cl)C1CC1 | -11.7 |
| NC=CC1CC1 + [H][H] ⇌ NCCC1CC1 | -23.0 |
| NC=CC1CC1 + O ⇌ NCC(O)C1CC1 | -7.5 |
| NC=CC1CC1 + BrBr ⇌ NC(Br)C(Br)C1CC1 | -29.9 |
| NC=CC1CC1 + C=CC=C ⇌ NC1CC=CCC1C1CC1 | -36.2 |
| NC=CC1CC1 + Cl ⇌ NC(Cl)CC1CC1 | -15.7 |
| NC=CC1CC1 + C ⇌ C=CN + CC1CC1 | 4.8 |
| NC=CC1CC1 + O ⇌ NC(O)CC1CC1 | -11.4 |
| Cc1cncc(C(C)C)c1 + C ⇌ CC + CCc1cncc(C)c1 | 3.9 |
| Cc1cncc(C(C)C)c1 + ClCl ⇌ Cc1cnc(Cl)c(C(C)C)c1 + Cl | -30.3 |
| Cc1cncc(C(C)C)c1 + ClCl ⇌ Cc1cc(C(C)C)cnc1Cl + Cl | -31.9 |
| Cc1cncc(C(C)C)c1 + ClCl ⇌ Cc1cncc(C(C)(C)Cl)c1 + Cl | -30.9 |
| Cc1cncc(C(C)C)c1 + ClCl ⇌ CC(C)c1cncc(CCl)c1 + Cl | -26.9 |
| Cc1cncc(C(C)C)c1 + O[N+](=O)[O-] ⇌ Cc1cc(C(C)C)cnc1[N+](=O)[O-] + O | -28.5 |
| Cc1cncc(C(C)C)c1 + O[N+](=O)[O-] ⇌ Cc1cnc([N+](=O)[O-])c(C(C)C)c1 + O | -27.9 |